Computed isomers of C11H17NO3 (isolated molecules, 298.15 K, ±1 kJ/mol)

isomer: ΔH relative to the lowest isomer listed (kJ/mol)
CN(C)[C@@H](O)[C@H](O)COc1ccccc1: 0.0
CN(C)[C@@H](O)[C@@H](O)COc1ccccc1: 0.6